Computed enthalpies of homolysis of CCCC(F)F (gas phase, 298.15 K, from a machine-learned potential, ±0.018 eV)

{"bond": "C-F", "radicals_formed": "CCC[CH]F + [F]", "enthalpy_of_homolysis_ev": 5.276}
{"bond": "C-H", "radicals_formed": "[CH2]CCC(F)F + [H]", "enthalpy_of_homolysis_ev": 4.402}
{"bond": "C-H", "radicals_formed": "CC[CH]C(F)F + [H]", "enthalpy_of_homolysis_ev": 4.392}
{"bond": "C-H", "radicals_formed": "CCC[C](F)F + [H]", "enthalpy_of_homolysis_ev": 4.387}
{"bond": "C-H", "radicals_formed": "C[CH]CC(F)F + [H]", "enthalpy_of_homolysis_ev": 4.298}
{"bond": "C-C", "radicals_formed": "[CH2]CC + F[CH]F", "enthalpy_of_homolysis_ev": 4.163}
{"bond": "C-C", "radicals_formed": "[CH2]C + [CH2]C(F)F", "enthalpy_of_homolysis_ev": 3.968}
{"bond": "C-C", "radicals_formed": "[CH3] + [CH2]CC(F)F", "enthalpy_of_homolysis_ev": 3.891}